# Torsional profiles (computed, isolated molecules, the rest relaxed at each angle, atoms numbered as in the SMILES, hydrogens last, from a machine-learned potential, ±0.004 eV)

## C=Cc1ccc[nH]1

C1-C2-C3-C4 angle (degrees): torsional energy (eV)
0: 0.048
30: 0.070
60: 0.148
90: 0.222
120: 0.148
150: 0.035
180: 0.000
210: 0.035
240: 0.148
270: 0.222
300: 0.148
330: 0.070

## Cc1ccc(/C=C/CCl)cc1

C4-C5-C6-C7 angle (degrees): torsional energy (eV)
0: 0.000
30: 0.012
60: 0.091
90: 0.160
120: 0.090
150: 0.012
180: 0.000
210: 0.012
240: 0.090
270: 0.160
300: 0.091
330: 0.012

## CC(=O)C[C@@H]1C=CCC1

C1-C2-C4-C5 angle (degrees): torsional energy (eV)
0: 0.126
30: 0.076
60: 0.040
90: 0.047
120: 0.083
150: 0.050
180: 0.003
210: 0.013
240: 0.039
270: 0.062
300: 0.099
330: 0.114